**Calculated conformers (isolated molecules, atoms numbered as in the SMILES, hydrogens last, from a machine-learned potential, ±0.4 kJ/mol)**

**C[Si](C)(C)n1nc2ccc(C#Cc3cnnc([N+](=O)[O-])n3)cc2n1**

conformer: shape, relative energy (kJ/mol)
- 1: C1-Si2-N5-N6 -169°; N16-C17-N18-O19 121°, 0.00
- 2: C1-Si2-N5-N6 -175°; N16-C17-N18-O19 57°, 0.19
- 3: C1-Si2-N5-N6 -30°; N16-C17-N18-O19 63°, 0.26
- 4: C1-Si2-N5-N6 2°; N16-C17-N18-O19 179°, 4.27

**C[Si](C)(C)n1ncc(SC2CCC2)n1**

- 1: C1-Si2-N5-N6 133°; C7-C8-S9-C10 103°; C8-S9-C10-C11 -50°, 0.00
- 2: C1-Si2-N5-N6 37°; C7-C8-S9-C10 -99°; C8-S9-C10-C11 -58°, 0.12
- 3: C1-Si2-N5-N6 -8°; C7-C8-S9-C10 177°; C8-S9-C10-C11 -74°, 0.23
- 4: C1-Si2-N5-N6 -72°; C7-C8-S9-C10 -170°; C8-S9-C10-C11 -78°, 0.70
- 5: C1-Si2-N5-N6 22°; C7-C8-S9-C10 173°; C8-S9-C10-C11 -169°, 2.67